Bond lengths and angles of CC(C)(C)/C=C/C=N/C1CCC1, computed (isolated molecules, atoms numbered as in the SMILES, hydrogens last)

| bond | length (Å) |
| --- | --- |
| C1-C2 | 1.524 |
| C2-C3 | 1.532 |
| C2-C4 | 1.532 |
| C2-C5 | 1.503 |
| C5=C6 | 1.339 |
| C6-C7 | 1.455 |
| C7=N8 | 1.275 |
| N8-C9 | 1.438 |
| C9-C10 | 1.543 |
| C10-C11 | 1.544 |
| C11-C12 | 1.544 |
| C12-C9 | 1.543 |

| angle | value (degrees) |
| --- | --- |
| C1-C2-C3 | 109.5 |
| C1-C2-C4 | 109.5 |
| C1-C2-C5 | 112.3 |
| C3-C2-C4 | 109.0 |
| C3-C2-C5 | 108.4 |
| C4-C2-C5 | 108.1 |
| C2-C5-C6 | 127.1 |
| C5-C6-C7 | 121.9 |
| C6-C7-N8 | 121.6 |
| C7-N8-C9 | 117.3 |
| N8-C9-C10 | 116.6 |
| N8-C9-C12 | 116.6 |
| C10-C9-C12 | 87.8 |
| C9-C10-C11 | 88.3 |